# Enthalpies of isomers, calculated (gas phase, 298.15 K, ±0.5 kcal/mol)

## C9H19N

{"isomer": "NCCCCCCC1CC1", "delta_h_relative_to_the_lowest_isomer_listed_kcal_per_mol": 17.7}
{"isomer": "CCC/C=N/CC(C)(C)C", "delta_h_relative_to_the_lowest_isomer_listed_kcal_per_mol": 0.0}

## C11H12N2O2

{"isomer": "COc1ccc([C@@H](C#N)CC(N)=O)cc1", "delta_h_relative_to_the_lowest_isomer_listed_kcal_per_mol": 1.1}
{"isomer": "COC(=O)[C@@H](C#N)Cc1ccc(N)cc1", "delta_h_relative_to_the_lowest_isomer_listed_kcal_per_mol": 0.0}

## C9H20NP

{"isomer": "CN(C)[C@@H]1CCC[C@H]1P(C)C", "delta_h_relative_to_the_lowest_isomer_listed_kcal_per_mol": 0.9}
{"isomer": "CP(C)[C@@H]1CCCCCCN1", "delta_h_relative_to_the_lowest_isomer_listed_kcal_per_mol": 0.0}